# Bonds broken and formed (calculated, isolated molecules, 298.15 K, bond dissociation enthalpies in kcal/mol, from a machine-learned potential, ±0.4 kcal/mol)

C=CCC=C + chloromethane, CCl → methane, C + C=CCC=CCl
Broken: H-C in C=CCC=C 111.2, C-Cl in chloromethane, CCl 83.6
Formed: H-C in methane, C 104.7, C-Cl in C=CCC=CCl 95.5
ΔH = 194.8 - 200.2 = -5.4 kcal/mol